Reaction enthalpies from bond strengths, calculated (gas phase, 298.15 K, bond dissociation enthalpies in kJ/mol, ±2 kJ/mol)

C=NC(=O)CF + OO -> O=C(CF)N=CO + O: ΔH -355.6 kJ/mol
  broken: C-H in C=NC(=O)CF 411.6, O-O in OO 209.5
  formed: C-O in O=C(CF)N=CO 480.3, H-O in O 496.4

C=NC(=O)COc1ccccc1 + O -> C=NO + O=CCOc1ccccc1: ΔH 178.6 kJ/mol
  broken: N-C in C=NC(=O)COc1ccccc1 313.3, O-H in O 496.4
  formed: N-O in C=NO 256.0, C-H in O=CCOc1ccccc1 375.1

C=NC(=O)CS(C)=O + C -> C=NC(C)=O + CS(C)=O: ΔH 10.0 kJ/mol
  broken: C-C in C=NC(=O)CS(C)=O 293.6, C-H in C 438.0
  formed: C-C in C=NC(C)=O 297.1, C-H in CS(C)=O 424.5